## Electron affinities of radicals, computed (gas phase, 298.15 K, ±0.5 kcal/mol)

radical: anion | electron affinity (kcal/mol)
CN(C)[C](N)C(=O)NCC(=O)O: CN(C)[C-](N)C(=O)NCC(=O)O | 39.9
CN(C)C([NH])C(=O)NCC(=O)O: CN(C)C([NH-])C(=O)NCC(=O)O | 41.4
CN(C)C(N)C(=O)[N]CC(=O)O: CN(C)C(N)C(=O)[N-]CC(=O)O | 87.4
CN(C)C(N)C(=O)N[CH]C(=O)O: CN(C)C(N)C(=O)N[CH-]C(=O)O | 43.3
CN(C)C(N)C(=O)NCC([O])=O: CN(C)C(N)C(=O)NCC(=O)[O-] | 91.4
CN(C)[C](N)C(=O)NCC(C)(C)C: CN(C)[C-](N)C(=O)NCC(C)(C)C | 21.9
CN(C)C([NH])C(=O)NCC(C)(C)C: CN(C)C([NH-])C(=O)NCC(C)(C)C | 38.4
CN(C)C(N)C(=O)[N]CC(C)(C)C: CN(C)C(N)C(=O)[N-]CC(C)(C)C | 68.1
CN(C)[C](N)C(=O)NCC(F)(F)F: CN(C)[C-](N)C(=O)NCC(F)(F)F | 28.8
CN(C)C([NH])C(=O)NCC(F)(F)F: CN(C)C([NH-])C(=O)NCC(F)(F)F | 45.0
CN(C)C(N)C(=O)[N]CC(F)(F)F: CN(C)C(N)C(=O)[N-]CC(F)(F)F | 80.0
CN(C)[C](N)C(=O)NCC1CC1: CN(C)[C-](N)C(=O)NCC1CC1 | 21.7
CN(C)C([NH])C(=O)NCC1CC1: CN(C)C([NH-])C(=O)NCC1CC1 | 38.1
CN(C)C(N)C(=O)[N]CC1CC1: CN(C)C(N)C(=O)[N-]CC1CC1 | 69.5
CN(C)[C](N)C(=O)NCC1CO1: CN(C)[C-](N)C(=O)NCC1CO1 | 23.8
CN(C)C([NH])C(=O)NCC1CO1: CN(C)C([NH-])C(=O)NCC1CO1 | 40.1
CN(C)C(N)C(=O)[N]CC1CO1: CN(C)C(N)C(=O)[N-]CC1CO1 | 72.2
CN(C)[C](N)C(=O)NCF: CN(C)[C-](N)C(=O)NCF | 27.9
CN(C)C([NH])C(=O)NCF: CN(C)C([NH-])C(=O)NCF | 42.3
CN(C)C(N)C(=O)[N]CF: CN(C)C(N)C(=O)[N-]CF | 77.2
CN(C)[C](N)C(=O)NCN: CN(C)[C-](N)C(=O)NCN | 23.8
CN(C)C([NH])C(=O)NCN: CN(C)C([NH-])C(=O)NCN | 39.3
CN(C)C(N)C(=O)[N]CN: CN(C)C(N)C(=O)[N-]CN | 71.3
CN(C)C(N)C(=O)NC[NH]: CN(C)C(N)C(=O)NC[NH-] | 32.5
CN(C)[C](N)C(=O)NCS: CN(C)[C-](N)C(=O)NCS | 28.2
CN(C)C([NH])C(=O)NCS: CN(C)C([NH-])C(=O)NCS | 40.2
CN(C)C(N)C(=O)[N]CS: CN(C)C(N)C(=O)[N-]CS | 73.2
CN(C)C(N)C(=O)NC[S]: CN(C)C(N)C(=O)NC[S-] | 57.5
CN(C)[C](N)C(=O)NC[N+](=O)[O-]: CN(C)[C-](N)C(=O)NC[N+](=O)[O-] | 32.8
CN(C)C(N)C(=O)[N]C[N+](=O)[O-]: CN(C)C(N)C(=O)[N-]C[N+](=O)[O-] | 83.3
CN(C)[C](N)C(=O)NCc1ccccc1: CN(C)[C-](N)C(=O)NCc1ccccc1 | 25.0
CN(C)C([NH])C(=O)NCc1ccccc1: CN(C)C([NH-])C(=O)NCc1ccccc1 | 39.4
CN(C)C(N)C(=O)[N]Cc1ccccc1: CN(C)C(N)C(=O)[N-]Cc1ccccc1 | 69.9
CN(C)C[N]C(=O)C(N)C(=O)O: CN(C)C[N-]C(=O)C(N)C(=O)O | 89.1
CN(C)CNC(=O)[C](N)C(=O)O: CN(C)CNC(=O)[C-](N)C(=O)O | 50.0
CN(C)C[N]C(=O)C(N)C=O: CN(C)C[N-]C(=O)C(N)C=O | 77.6
CN(C)CNC(=O)[C](N)C=O: CN(C)CNC(=O)[C-](N)C=O | 52.9